Proton affinities (computed, isolated molecules, 298.15 K, ±0.02 eV):

**CC(=O)CC=CP**

ion formed: atom | proton affinity (eV)
CC(=O)CC=C[PH3+]: P | 9.350
CC(=[OH+])CC=CP: O | 8.840

**N#CC1CCCC1O**

[NH+]#CC1CCCC1O: N | 8.511
N#CC1CCCC1[OH2+]: O | 7.999

**CC1CCC2CCOC12**

CC1CCC2CC[OH+]C12: O | 8.760

**CC1(CN)OCCO1**

CC1(C[NH3+])OCCO1: N | 9.767

**COc1c(F)coc1F**

C[OH+]c1c(F)coc1F: O | 7.636